Torsional profiles of [O-][N+]#CB(O)O, computed (gas phase, the rest relaxed at each angle, atoms numbered as in the SMILES, hydrogens last, from a machine-learned potential, ±0.1 kcal/mol):

{"c3_b4_o6_h8_angle_degrees": 0, "energy_kcal_per_mol": 0.0}
{"c3_b4_o6_h8_angle_degrees": 60, "energy_kcal_per_mol": 6.0}
{"c3_b4_o6_h8_angle_degrees": 120, "energy_kcal_per_mol": 7.2}
{"c3_b4_o6_h8_angle_degrees": 180, "energy_kcal_per_mol": 0.0}
{"c3_b4_o6_h8_angle_degrees": 240, "energy_kcal_per_mol": 7.2}
{"c3_b4_o6_h8_angle_degrees": 300, "energy_kcal_per_mol": 6.0}